# Conformers (calculated, isolated molecules, atoms numbered as in the SMILES, hydrogens last, from a machine-learned potential, ±0.1 kcal/mol)

## CN[C@H]1CCN[C@H]2C[C@H](N(C)C)OCCC[C@@H]12

{"conformer": "1", "shape": "C1-N2-C3-C4 167°; C8-C9-N10-C11 178°; N2 on C3 equatorial; C8 on C7 equatorial; C16 on C17 axial", "energy_above_the_lowest_kcal_per_mol": 0.00}
{"conformer": "2", "shape": "C1-N2-C3-C4 -178°; C8-C9-N10-C11 175°; N2 on C3 equatorial; C8 on C7 equatorial; C16 on C17 axial", "energy_above_the_lowest_kcal_per_mol": 0.06}
{"conformer": "3", "shape": "C1-N2-C3-C4 72°; C8-C9-N10-C11 175°; N2 on C3 equatorial; C8 on C7 equatorial; C16 on C17 axial", "energy_above_the_lowest_kcal_per_mol": 0.21}
{"conformer": "4", "shape": "C1-N2-C3-C4 70°; C8-C9-N10-C11 -79°; N2 on C3 equatorial; C8 on C7 equatorial; C16 on C17 axial", "energy_above_the_lowest_kcal_per_mol": 2.08}
{"conformer": "5", "shape": "C1-N2-C3-C4 73°; C8-C9-N10-C11 -54°; N2 on C3 equatorial; C8 on C7 equatorial; C16 on C17 axial", "energy_above_the_lowest_kcal_per_mol": 2.46}

## CN[C@H]1CCN[C@@H]2C[C@H](N(C)C)OCCC[C@H]21

{"conformer": "1", "shape": "C1-N2-C3-C4 73°; C8-C9-N10-C11 167°; N2 on C3 axial; C8 on C7 equatorial; C16 on C17 equatorial", "energy_above_the_lowest_kcal_per_mol": 0.00}
{"conformer": "2", "shape": "C1-N2-C3-C4 176°; C8-C9-N10-C11 173°", "energy_above_the_lowest_kcal_per_mol": 0.41}
{"conformer": "3", "shape": "C1-N2-C3-C4 72°; C8-C9-N10-C11 173°", "energy_above_the_lowest_kcal_per_mol": 0.93}
{"conformer": "4", "shape": "C1-N2-C3-C4 75°; C8-C9-N10-C11 -56°; hydrogen bond N2-H···N6 2.25 Å", "energy_above_the_lowest_kcal_per_mol": 1.78}
{"conformer": "5", "shape": "C1-N2-C3-C4 175°; C8-C9-N10-C11 -57°", "energy_above_the_lowest_kcal_per_mol": 2.56}

## CN[C@H]1CCN[C@H]2CCC[C@](O)(C(=O)OC)O[C@@H]2C1

{"conformer": "1", "shape": "C1-N2-C3-C4 73°; C10-C11-O12-H37 -170°; C10-C11-C13-O14 -17°; C11-C13-O15-C16 178°", "energy_above_the_lowest_kcal_per_mol": 0.00}
{"conformer": "2", "shape": "C1-N2-C3-C4 77°; C10-C11-O12-H37 -151°; C10-C11-C13-O14 136°; C11-C13-O15-C16 -177°; hydrogen bond O12-H···O14 2.09 Å", "energy_above_the_lowest_kcal_per_mol": 0.93}
{"conformer": "3", "shape": "C1-N2-C3-C4 -59°; C10-C11-O12-H37 -171°; C10-C11-C13-O14 -19°; C11-C13-O15-C16 177°", "energy_above_the_lowest_kcal_per_mol": 1.76}
{"conformer": "4", "shape": "C1-N2-C3-C4 77°; C10-C11-O12-H37 -169°; C10-C11-C13-O14 -18°; C11-C13-O15-C16 179°", "energy_above_the_lowest_kcal_per_mol": 2.12}
{"conformer": "5", "shape": "C1-N2-C3-C4 166°; C10-C11-O12-H37 21°; C10-C11-C13-O14 3°; C11-C13-O15-C16 -178°", "energy_above_the_lowest_kcal_per_mol": 4.92}

## CN[C@H]1CCNC[C@H]([C@H](O)[C@H]2CCNc3cnccc3C2)CC1

{"conformer": "1", "shape": "C1-N2-C3-C4 166°; C7-C8-C9-O10 -58°; C8-C9-O10-H38 3°; C8-C9-C11-C12 -180°; hydrogen bond O10-H···N6 1.98 Å", "energy_above_the_lowest_kcal_per_mol": 0.00}
{"conformer": "2", "shape": "C1-N2-C3-C4 163°; C7-C8-C9-O10 -175°; C8-C9-O10-H38 56°; C8-C9-C11-C12 57°", "energy_above_the_lowest_kcal_per_mol": 2.68}
{"conformer": "3", "shape": "C1-N2-C3-C4 165°; C7-C8-C9-O10 -74°; C8-C9-O10-H38 54°; C8-C9-C11-C12 172°", "energy_above_the_lowest_kcal_per_mol": 2.85}
{"conformer": "4", "shape": "C1-N2-C3-C4 155°; C7-C8-C9-O10 -79°; C8-C9-O10-H38 56°; C8-C9-C11-C12 164°", "energy_above_the_lowest_kcal_per_mol": 2.87}
{"conformer": "5", "shape": "C1-N2-C3-C4 75°; C7-C8-C9-O10 -69°; C8-C9-O10-H38 140°; C8-C9-C11-C12 172°; hydrogen bond N6-H···O10 2.27 Å", "energy_above_the_lowest_kcal_per_mol": 3.37}

## CN[C@H]1CCNC[C@H]([C@H](O)[C@@H]2CCNc3cnccc3C2)CC1

{"conformer": "1", "shape": "C1-N2-C3-C4 171°; C7-C8-C9-O10 -67°; C8-C9-O10-H38 39°; C8-C9-C11-C12 -53°; hydrogen bond O10-H···N6 1.93 Å", "energy_above_the_lowest_kcal_per_mol": 0.00}
{"conformer": "2", "shape": "C1-N2-C3-C4 74°; C7-C8-C9-O10 -62°; C8-C9-O10-H38 -69°; C8-C9-C11-C12 -49°", "energy_above_the_lowest_kcal_per_mol": 4.48}
{"conformer": "3", "shape": "C1-N2-C3-C4 171°; C7-C8-C9-O10 178°; C8-C9-O10-H38 -50°; C8-C9-C11-C12 -171°", "energy_above_the_lowest_kcal_per_mol": 5.16}
{"conformer": "4", "shape": "C1-N2-C3-C4 70°; C7-C8-C9-O10 71°; C8-C9-O10-H38 61°; C8-C9-C11-C12 -149°", "energy_above_the_lowest_kcal_per_mol": 5.95}
{"conformer": "5", "shape": "C1-N2-C3-C4 156°; C7-C8-C9-O10 -79°; C8-C9-O10-H38 166°; C8-C9-C11-C12 66°", "energy_above_the_lowest_kcal_per_mol": 6.90}

## CN[C@H]1CCNC[C@H]([C@@H](O)[C@H]2CCNc3cnccc3C2)CC1

{"conformer": "1", "shape": "C1-N2-C3-C4 78°; C7-C8-C9-O10 63°; C8-C9-O10-H38 60°; C8-C9-C11-C12 174°", "energy_above_the_lowest_kcal_per_mol": 0.00}
{"conformer": "2", "shape": "C1-N2-C3-C4 -52°; C7-C8-C9-O10 -23°; C8-C9-O10-H38 -35°; C8-C9-C11-C12 176°; hydrogen bond O10-H···N6 2.05 Å", "energy_above_the_lowest_kcal_per_mol": 3.03}
{"conformer": "3", "shape": "C1-N2-C3-C4 63°; C7-C8-C9-O10 64°; C8-C9-O10-H38 -58°; C8-C9-C11-C12 174°", "energy_above_the_lowest_kcal_per_mol": 3.40}
{"conformer": "4", "shape": "C1-N2-C3-C4 69°; C7-C8-C9-O10 175°; C8-C9-O10-H38 156°; C8-C9-C11-C12 170°", "energy_above_the_lowest_kcal_per_mol": 3.62}
{"conformer": "5", "shape": "C1-N2-C3-C4 78°; C7-C8-C9-O10 -171°; C8-C9-O10-H38 -53°; C8-C9-C11-C12 168°", "energy_above_the_lowest_kcal_per_mol": 3.90}